# Calculated heats of reaction (isolated molecules, 298.15 K, from a machine-learned potential, ±0.02 eV)

reaction,type,heat of reaction (eV)
CCOP(OC)OC + C -> CC + COP(OC)OC,exchange of groups with methane,0.261